Enthalpies of isomers (calculated, isolated molecules, 298.15 K)

**C6H9NO5 (±0.02 eV)**

isomer: enthalpy above the lowest of these (eV)
O=C1OC[C@H]([N+](=O)[O-])[C@H]1CCO: 3.823
O=C(O)CN[C@H](C(=O)O)[C@@H]1CO1: 1.736
CN(CC(=O)O)C(=O)CC(=O)O: 0.000

**C11H19NO3S3 (±0.012 eV)**

O=S(=O)(N[C@]12CCCC[C@@H]1SCS2)[C@H]1CCOC1: 0.033
O=S(=O)(N[C@]12CCCC[C@H]1SCS2)[C@@H]1CCOC1: 0.030
O=S(=O)(N[C@]12CCCC[C@@H]1SCS2)[C@@H]1CCOC1: 0.002
O=S(=O)(N[C@]12CCCC[C@H]1SCS2)[C@H]1CCOC1: 0.000

**C13H12F3N (±0.03 eV)**

CC#CC/C(=N\C)c1ccc(C(F)(F)F)cc1: 2.786
FC(F)(F)c1ccc(/C=C/C=N/C2CC2)cc1: 2.386
N/C=C/C=C/C=C/c1ccc(C(F)(F)F)cc1: 1.776
N[C@@H]1C=C[C@@H](c2ccc(C(F)(F)F)cc2)C=C1: 1.576
CN(C)c1cccc2cc(C(F)(F)F)ccc12: 0.829
CN(C)c1ccc2cccc(C(F)(F)F)c2c1: 0.801
CC(C)c1cc2ccnc(F)c2cc1C(F)F: 0.703
Nc1ccc2cccc(CCC(F)(F)F)c2c1: 0.000

**C11H21N5O3S2 (±0.013 eV)**

CN(C)c1nnsc1OC[C@H]1CCC[C@H](S(N)(=O)=O)[C@H]1N: 0.163
CN(C)c1nnsc1OC[C@H]1CCC[C@H](S(N)(=O)=O)[C@@H]1N: 0.043
CN(C)c1nnsc1OC[C@H]1CCC[C@@H](S(N)(=O)=O)[C@@H]1N: 0.010
CN(C)c1nnsc1OC[C@H]1CCC[C@@H](S(N)(=O)=O)[C@H]1N: 0.000

**C3H5NO3 (±0.007 eV)**

C/C=C\O[N+](=O)[O-]: 0.008
C/C=C/O[N+](=O)[O-]: 0.000

**C13H24N6O4S (±0.015 eV)**

CN(CN[C@H](O)[C@H](NO)c1nnno1)CS[C@H]1CC[C@@H]2CO[C@H]2C1: 0.533
CN(CN[C@H](O)[C@H](NO)c1nnno1)CS[C@@H]1CC[C@H]2CO[C@@H]2C1: 0.528
CN(CN[C@H](O)[C@H](NO)c1nnno1)CS[C@H]1CC[C@H]2CO[C@H]2C1: 0.171
CN(CN[C@H](O)[C@@H](NO)c1nnno1)CS[C@H]1CC[C@H]2CO[C@H]2C1: 0.000

**C6H13ClOSi (±0.018 eV)**

C[Si](C)(C)/C=C/[C@H](O)Cl: 0.294
C[Si](C)(C)[C@H](Cl)CC=O: 0.000

**C7H9F3OS (±0.01 eV)**

CSC/C=C\C(=O)CC(F)(F)F: 0.049
CSC/C=C/C(=O)CC(F)(F)F: 0.000